# Calculated electron affinities of radicals (gas phase, 298.15 K, machine-learned potential, ±0.6 kcal/mol)

radical	anion	electron affinity (kcal/mol)
COC(=O)C([NH])C(=O)OCC1CC1	COC(=O)C([NH-])C(=O)OCC1CC1	35.3
COC(=O)[C](N)C(=O)OCC1CC1	COC(=O)[C-](N)C(=O)OCC1CC1	38.2